# Tautomeric equilibria (computed, isolated molecules, 298.15 K, ±0.4 kcal/mol)

tautomer A: tautomer B, ΔH (A to B) (kcal/mol), ΔG (A to B) (kcal/mol)
- C=C(O)CCC(C)C: CC(=O)CCC(C)C, -11.5, -12.2
- CC(O)=CCC(C)C: CC(=O)CCC(C)C, -9.6, -10.0
- C=C(O)CCC(C)CO: CC(=O)CCC(C)CO, -14.8, -15.7
- CC(O)=CCC(C)CO: CC(=O)CCC(C)CO, -11.2, -11.1
- CC(O)=CCC(C)S: CC(=O)CCC(C)S, -9.1, -10.0
- C=C(O)CCC(C)S: CC(=O)CCC(C)S, -12.7, -14.0